Enthalpies of homolysis of CN(C)CCc1cccc(S(C)(=O)=O)c1 (computed, isolated molecules, 298.15 K, ±0.6 kcal/mol)

| bond | radicals formed | enthalpy of homolysis (kcal/mol) |
| --- | --- | --- |
| C-N | methyl radical, [CH3] + C[N]CCc1cccc(S(C)(=O)=O)c1 | 77.8 |
| C-N | C[N]C + [CH2]Cc1cccc(S(C)(=O)=O)c1 | 80.2 |
| C-C | [CH2]N(C)C + [CH2]c1cccc(S(C)(=O)=O)c1 | 69.9 |
| C-C | [CH2]CN(C)C + CS(=O)(=O)c1c[c]ccc1 | 103.8 |
| C-S | CN(C)CCc1c[c]ccc1 + C[S](=O)=O | 83.7 |
| C-S | CN(C)CCc1cccc([S](=O)=O)c1 + methyl radical, [CH3] | 71.8 |
| C-H | [CH2]N(C)CCc1cccc(S(C)(=O)=O)c1 + hydrogen atom, [H] | 92.9 |
| C-H | CN(C)[CH]Cc1cccc(S(C)(=O)=O)c1 + hydrogen atom, [H] | 91.8 |
| C-H | CN(C)C[CH]c1cccc(S(C)(=O)=O)c1 + hydrogen atom, [H] | 88.3 |
| C-H | CN(C)CCc1[c]ccc(S(C)(=O)=O)c1 + hydrogen atom, [H] | 112.7 |
| C-H | CN(C)CCc1c[c]cc(S(C)(=O)=O)c1 + hydrogen atom, [H] | 113.0 |
| C-H | CN(C)CCc1cc[c]c(S(C)(=O)=O)c1 + hydrogen atom, [H] | 114.8 |
| C-H | [CH2]S(=O)(=O)c1cccc(CCN(C)C)c1 + hydrogen atom, [H] | 104.4 |
| C-H | CN(C)CCc1[c]c(S(C)(=O)=O)ccc1 + hydrogen atom, [H] | 113.0 |